# Computed geometry (isolated molecules, Å, at the energy minimum)

## CS[N@@]1C[C@@H]1CC(=O)O, C5H9NO2S

Rotational constants (GHz): 2.353, 0.876, 0.680

18
CS[N@@]1C[C@@H]1CC(=O)O C5H9NO2S
C 2.39 1.21 -0.35
S 1.66 1.30 1.29
N 0.65 -0.09 1.15
C -0.40 -0.11 2.18
C -0.75 0.19 0.77
C -1.38 -0.85 -0.10
C -1.06 -0.63 -1.56
O -0.49 0.32 -2.02
O -1.51 -1.65 -2.32
H 1.63 1.31 -1.11
H 3.10 2.04 -0.42
H 2.93 0.27 -0.46
H -0.60 -1.09 2.59
H -0.42 0.71 2.88
H -0.97 1.22 0.53
H -2.47 -0.85 0.00
H -1.04 -1.85 0.18
H -1.28 -1.43 -3.23

## CS[N@@]1C[C@H]1CC(=O)O, C5H9NO2S

Rotational constants (GHz): 1.884, 1.136, 0.867

18
CS[N@@]1C[C@H]1CC(=O)O C5H9NO2S
C -0.82 2.35 0.78
S -1.25 0.65 1.11
N 0.36 0.09 1.41
C 0.47 -1.32 1.79
C 0.95 -0.88 0.46
C 0.21 -1.30 -0.77
C 0.17 -0.22 -1.81
O 0.79 0.81 -1.79
O -0.64 -0.55 -2.83
H -0.18 2.42 -0.09
H -1.76 2.87 0.60
H -0.33 2.78 1.65
H -0.44 -1.91 1.81
H 1.16 -1.52 2.60
H 2.01 -0.70 0.33
H -0.81 -1.60 -0.55
H 0.71 -2.17 -1.22
H -0.60 0.18 -3.46